# Proton affinities of CCC(C)(C)C(C)=O (calculated, gas phase, 298.15 K, machine-learned potential, ±0.5 kcal/mol)

| ion formed | atom | proton affinity (kcal/mol) |
| --- | --- | --- |
| CCC(C)(C)C(C)=[OH+] | O | 202.8 |